Calculated vibrations of CSc1cnc2c(c1)CC[C@@H](C(=O)O)[C@@H]2/C=N\c1ccnnn1, C15H15N5O2S (gas phase, harmonic)

Harmonic vibrations (cm^-1): 22, 43, 44, 50, 54, 83, 96, 114, 126, 148, 163, 190, 224, 233, 252, 266, 288, 316, 351, 368, 378, 393, 421, 451, 474, 493, 523, 538, 568, 582, 606, 608, 637, 678, 685, 716, 730, 746, 753, 803, 832, 846, 863, 876, 903, 912, 920, 939, 969, 978, 980, 994, 1001, 1010, 1017, 1022, 1040, 1082, 1091, 1121, 1138, 1160, 1178, 1190, 1196, 1224, 1240, 1265, 1284, 1290, 1300, 1309, 1322, 1340, 1357, 1361, 1375, 1382, 1404, 1420, 1431, 1434, 1476, 1479, 1488, 1497, 1500, 1561, 1601, 1605, 1622, 1716, 1804, 3026, 3032, 3043, 3046, 3062, 3082, 3116, 3135, 3147, 3150, 3157, 3191, 3197, 3225, 3770
Zero-point energy: 765.3 kJ/mol
Entropy at 298.15 K (vibrations below 60 cm^-1 counted as 60): 613.3 J/(mol K)
Rotational constants (GHz): 0.461, 0.182, 0.168